**Electron affinities of radicals (computed, gas phase, 298.15 K, ±3 kJ/mol)**

radical,anion,electron affinity (kJ/mol)
NC[N]S(=O)(=O)c1ccccc1,NC[N-]S(=O)(=O)c1ccccc1,310.4
O=C(NC1=C(C=NC2CCC2)C=N[N]1)c1ccncc1,O=C(Nc1[n-]ncc1C=NC1CCC1)c1ccncc1,326.3
O=C([N]c1[nH]ncc1C=NC1CCC1)c1ccncc1,O=C([N-]c1[nH]ncc1C=NC1CCC1)c1ccncc1,341.0
[NH]C(=O)c1ccc2ccc(C(=O)O)nc2c1,[NH-]C(=O)c1ccc2ccc(C(=O)O)nc2c1,343.9
NC(=O)c1ccc2ccc(C([O])=O)nc2c1,NC(=O)c1ccc2ccc(C(=O)[O-])nc2c1,369.4